Computed effects of one substituent (gas phase, 298.15 K, machine-learned potential, ±0.02 eV):

Bond dissociation enthalpy

substituent: molecule; product; bond dissociation enthalpy (eV)
isopropyl: CCc1cccc(C(=O)NCC(C)C)c1; CCc1c[c]cc(C(=O)NCC(C)C)c1 + [H]; 4.883
tert-butyl: CCc1cccc(C(=O)NCC(C)(C)C)c1; CCc1c[c]cc(C(=O)NCC(C)(C)C)c1 + [H]; 4.883
methyl: CCNC(=O)c1cccc(CC)c1; CCNC(=O)c1c[c]cc(CC)c1 + [H]; 4.884
phenyl: CCc1cccc(C(=O)NCc2ccccc2)c1; CCc1c[c]cc(C(=O)NCc2ccccc2)c1 + [H]; 4.884
H: CCc1cccc(C(=O)NC)c1; CCc1c[c]cc(C(=O)NC)c1 + [H]; 4.884
vinyl: C=CCNC(=O)c1cccc(CC)c1; C=CCNC(=O)c1c[c]cc(CC)c1 + [H]; 4.885
dimethylamino: CCc1cccc(C(=O)NCN(C)C)c1; CCc1c[c]cc(C(=O)NCN(C)C)c1 + [H]; 4.886
amino: CCc1cccc(C(=O)NCN)c1; CCc1c[c]cc(C(=O)NCN)c1 + [H]; 4.886
acetyl: CCc1cccc(C(=O)NCC(C)=O)c1; CCc1c[c]cc(C(=O)NCC(C)=O)c1 + [H]; 4.887
acetamido: CCc1cccc(C(=O)NCNC(C)=O)c1; CCc1c[c]cc(C(=O)NCNC(C)=O)c1 + [H]; 4.887
methylthio: CCc1cccc(C(=O)NCSC)c1; CCc1c[c]cc(C(=O)NCSC)c1 + [H]; 4.888
fluoro: CCc1cccc(C(=O)NCF)c1; CCc1c[c]cc(C(=O)NCF)c1 + [H]; 4.888
ethynyl: C#CCNC(=O)c1cccc(CC)c1; C#CCNC(=O)c1c[c]cc(CC)c1 + [H]; 4.888
carboxy: CCc1cccc(C(=O)NCC(=O)O)c1; CCc1c[c]cc(C(=O)NCC(=O)O)c1 + [H]; 4.890
hydroxy: CCc1cccc(C(=O)NCO)c1; CCc1c[c]cc(C(=O)NCO)c1 + [H]; 4.891
acetoxy: CCc1cccc(C(=O)NCOC(C)=O)c1; CCc1c[c]cc(C(=O)NCOC(C)=O)c1 + [H]; 4.892
carbamoyl: CCc1cccc(C(=O)NCC(N)=O)c1; CCc1c[c]cc(C(=O)NCC(N)=O)c1 + [H]; 4.894
cyano: CCc1cccc(C(=O)NCC#N)c1; CCc1c[c]cc(C(=O)NCC#N)c1 + [H]; 4.895
trifluoromethyl: CCc1cccc(C(=O)NCC(F)(F)F)c1; CCc1c[c]cc(C(=O)NCC(F)(F)F)c1 + [H]; 4.895
chloro: CCc1cccc(C(=O)NCCl)c1; CCc1c[c]cc(C(=O)NCCl)c1 + [H]; 4.896

vinyl: C=CCN(C=O)Cc1ccco1; C=C[CH]N(C=O)Cc1ccco1 + [H]; 3.618
isopropenyl: C=C(C)CN(C=O)Cc1ccco1; C=C(C)[CH]N(C=O)Cc1ccco1 + [H]; 3.708
hydroxy: O=CN(CO)Cc1ccco1; O=CN([CH]O)Cc1ccco1 + [H]; 4.038
H: CN(C=O)Cc1ccco1; [CH2]N(C=O)Cc1ccco1 + [H]; 4.081
isopropyl: CC(C)CN(C=O)Cc1ccco1; CC(C)[CH]N(C=O)Cc1ccco1 + [H]; 4.128
propargyl: C#CCCN(C=O)Cc1ccco1; C#CC[CH]N(C=O)Cc1ccco1 + [H]; 4.149

Deprotonation enthalpy

substituent: molecule; product; deprotonation enthalpy (eV)
nitro: CN1CCC([N+](=O)[O-])CC1=O; CN1CC[C-]([N+](=O)[O-])CC1=O; 15.124
formyl: CN1CCC(C=O)CC1=O; CN1CC[C-](C=O)CC1=O; 15.382
acetyl: CC(=O)C1CCN(C)C(=O)C1; CC(=O)[C-]1CCN(C)C(=O)C1; 15.579
carboxy: CN1CCC(C(=O)O)CC1=O; CN1CC[C-](C(=O)O)CC1=O; 15.603
methylsulfonyl: CN1CCC(S(C)(=O)=O)CC1=O; CN1CC[C-](S(C)(=O)=O)CC1=O; 15.659
methoxycarbonyl: COC(=O)C1CCN(C)C(=O)C1; COC(=O)[C-]1CCN(C)C(=O)C1; 15.755
cyano: CN1CCC(C#N)CC1=O; CN1CC[C-](C#N)CC1=O; 15.828
carbamoyl: CN1CCC(C(N)=O)CC1=O; CN1CC[C-](C(N)=O)CC1=O; 15.908